# Bonds broken and formed (calculated, isolated molecules, 298.15 K, bond dissociation enthalpies in kJ/mol, from a machine-learned potential, ±1.9 kJ/mol)

CC(C)(N)CCl + [H][H] (hydrogen) → CCl (chloromethane) + CC(C)N
Broken: C-C in CC(C)(N)CCl 343.7, H-H in [H][H] (hydrogen) 435.4
Formed: C-H in CCl (chloromethane) 414.8, C-H in CC(C)N 381.1
ΔH = 779.1 - 795.9 = -16.8 kJ/mol

CNC(=O)CC(=O)OC + O (water) → CNC(=O)CC(=O)OCO + [H][H] (hydrogen)
Broken: C-H in CNC(=O)CC(=O)OC 418.1, O-H in O (water) 496.4
Formed: C-O in CNC(=O)CC(=O)OCO 420.3, H-H in [H][H] (hydrogen) 435.4
ΔH = 914.5 - 855.7 = 58.8 kJ/mol